Heats of reaction, computed (gas phase, 298.15 K, ±0.03 eV)

reaction,type,heat of reaction (eV),Gibbs energy of reaction (eV)
CNC(=O)CC(O)Cl + O → O=C(O)CC(O)Cl + CN,reverse of the condensation of the acid with methylamine,0.389,0.358
O=C(O)CC(=O)Cl + [H][H] → O=C(O)CC(O)Cl,reverse of the loss of hydrogen from the alcohol,-0.711,-0.291
CSc1nc(C#N)oc1[N+](=O)[O-] + O → CSc1coc(C#N)n1 + O[N+](=O)[O-],reverse of the nitration of the aromatic ring with nitric acid,0.941,0.866
CSc1nc(C#N)oc1Cl + Cl → CSc1coc(C#N)n1 + ClCl,reverse of the chlorination of the aromatic ring,1.066,1.043